Computed bonds broken and formed (isolated molecules, 298.15 K, bond dissociation enthalpies in kJ/mol, ±2 kJ/mol)

CSc1ccc(Br)s1 + methane (C) → ethane (CC) + Sc1ccc(Br)s1; broken C-S in CSc1ccc(Br)s1 257, C-H in methane (C) 438; formed C-C in ethane (CC) 377, S-H in Sc1ccc(Br)s1 310; ΔH 695 - 687 = 8 kJ/mol